**Conformers of CO[C@@]1(C#N)C[C@@H](S(C)(=O)=O)CCS1 (computed, gas phase, atoms numbered as in the SMILES, hydrogens last, from a machine-learned potential, ±0.1 kcal/mol)**

{"conformer": "1", "shape": "C1-O2-C3-C4 55°; C6-C7-S8-C9 -169°; O2 on C3 equatorial; C4 on C3 axial; S8 on C7 equatorial", "relative_energy_kcal_per_mol": 0.00}
{"conformer": "2", "shape": "C1-O2-C3-C4 55°; C6-C7-S8-C9 64°; O2 on C3 equatorial; C4 on C3 axial; S8 on C7 equatorial", "relative_energy_kcal_per_mol": 0.18}
{"conformer": "3", "shape": "C1-O2-C3-C4 -58°; C6-C7-S8-C9 -169°; O2 on C3 equatorial; C4 on C3 axial; S8 on C7 equatorial", "relative_energy_kcal_per_mol": 1.85}
{"conformer": "4", "shape": "C1-O2-C3-C4 58°; C6-C7-S8-C9 -148°; O2 on C3 axial; C4 on C3 equatorial; S8 on C7 axial", "relative_energy_kcal_per_mol": 2.10}
{"conformer": "5", "shape": "C1-O2-C3-C4 -173°; C6-C7-S8-C9 -70°; O2 on C3 equatorial; C4 on C3 axial; S8 on C7 equatorial", "relative_energy_kcal_per_mol": 2.27}